# Computed proton affinities (isolated molecules, 298.15 K, ±0.03 eV)

## O=P(O)(O)Oc1ccc(C(F)(F)F)cc1

ion formed: atom, proton affinity (eV)
OP(O)(=[OH+])Oc1ccc(C(F)(F)F)cc1: O, 8.640
O=P(O)(O)[OH+]c1ccc(C(F)(F)F)cc1: O, 7.363
O=P(O)([OH2+])Oc1ccc(C(F)(F)F)cc1: O, 7.180

## O=P(O)(O)c1ccc(C(F)(F)F)cc1

OP(O)(=[OH+])c1ccc(C(F)(F)F)cc1: O, 8.834
O=P(O)([OH2+])c1ccc(C(F)(F)F)cc1: O, 7.466